Isomers of C9H13BN2O3 (computed, gas phase, 298.15 K, from a machine-learned potential, ±3 kJ/mol)

isomer	ΔH relative to the lowest isomer listed (kJ/mol)
CC(=O)N(C)c1nccc(B(O)O)c1C	0.0
OB(O)[C@@](O)(c1ccccn1)[C@@H]1CCN1	118.6
CCOc1nncc2c1C[C@@H](B(O)O)C2	133.7